Conformers of C=Cc1nccnc1CC (calculated, isolated molecules, atoms numbered as in the SMILES, hydrogens last, from a machine-learned potential, ±0.1 kcal/mol):

conformer: shape | relative energy (kcal/mol)
1: C1-C2-C3-N4 2°; N7-C8-C9-C10 95° | 0.00
2: C1-C2-C3-N4 0°; N7-C8-C9-C10 0° | 0.40
3: C1-C2-C3-N4 153°; N7-C8-C9-C10 23° | 2.48